Bonds broken and formed (computed, gas phase, 298.15 K, bond dissociation enthalpies in kcal/mol, machine-learned potential, ±0.5 kcal/mol)

CSCC(C)OC(C)=O + hydrogen ([H][H]) → dimethyl sulfide (CSC) + ethyl acetate (CCOC(C)=O)
Broken: C-C in CSCC(C)OC(C)=O 82.0, H-H in hydrogen ([H][H]) 104.1
Formed: C-H in dimethyl sulfide (CSC) 93.5, C-H in ethyl acetate (CCOC(C)=O) 97.8
ΔH = 186.1 - 191.3 = -5.2 kcal/mol